**Deprotonation enthalpies of NC1CCCCCO1, computed (isolated molecules, 298.15 K, machine-learned potential, ±1.9 kJ/mol)**

ion formed: atom, deprotonation enthalpy (kJ/mol)
[NH-]C1CCCCCO1: N, 1608